Bonds broken and formed (computed, gas phase, 298.15 K, bond dissociation enthalpies in kJ/mol, machine-learned potential, ±3 kJ/mol)

C=CC(OC(=O)CN(C)C)Oc1ccccc1 + ammonia, N -> CN(C)CN + C=CC(OC=O)Oc1ccccc1; broken C-C in C=CC(OC(=O)CN(C)C)Oc1ccccc1 349.5, N-H in ammonia, N 448.6; formed C-N in CN(C)CN 336.0, C-H in C=CC(OC=O)Oc1ccccc1 412.5; ΔH 798.1 - 748.5 = 49.6 kJ/mol